Conformers, computed (isolated molecules, atoms numbered as in the SMILES, hydrogens last, ±0.1 kcal/mol)

O[C@H]([C@@H]1C[C@H]2CC[C@@H](S)C[C@@]23CCCC[C@H]13)[C@@H]1CCCCO1

| conformer | shape | ΔE (kcal/mol) |
| --- | --- | --- |
| 1 | H23-O1-C2-C3 173°; O1-C2-C3-C4 99°; C7-C8-S9-H34 178°; O1-C2-C17-C18 64°; hydrogen bond O1-H···O22 2.18 Å | 0.00 |
| 2 | H23-O1-C2-C3 77°; O1-C2-C3-C4 138°; C7-C8-S9-H34 65°; O1-C2-C17-C18 -178°; hydrogen bond O1-H···O22 2.20 Å | 0.94 |
| 3 | H23-O1-C2-C3 79°; O1-C2-C3-C4 96°; C7-C8-S9-H34 179°; O1-C2-C17-C18 -170°; hydrogen bond O1-H···O22 2.29 Å | 1.58 |
| 4 | H23-O1-C2-C3 172°; O1-C2-C3-C4 -173°; C7-C8-S9-H34 65°; O1-C2-C17-C18 64°; hydrogen bond O1-H···O22 2.19 Å | 3.25 |
| 5 | H23-O1-C2-C3 177°; O1-C2-C3-C4 -166°; C7-C8-S9-H34 65°; O1-C2-C17-C18 64° | 4.11 |

O[C@H]([C@H]1CCCCS1)n1cccn1

| conformer | shape | ΔE (kcal/mol) |
| --- | --- | --- |
| 1 | H14-O1-C2-C3 79°; O1-C2-C3-C4 59°; O1-C2-N9-C10 -129°; C2 on C3 equatorial; hydrogen bond O1-H···N13 2.30 Å | 0.00 |
| 2 | H14-O1-C2-C3 38°; O1-C2-C3-C4 -179°; O1-C2-N9-C10 38°; C2 on C3 axial | 0.36 |
| 3 | H14-O1-C2-C3 78°; O1-C2-C3-C4 47°; O1-C2-N9-C10 -126°; C2 on C3 axial; hydrogen bond O1-H···N13 2.30 Å | 0.67 |
| 4 | H14-O1-C2-C3 -180°; O1-C2-C3-C4 54°; O1-C2-N9-C10 73°; C2 on C3 axial | 1.72 |
| 5 | H14-O1-C2-C3 177°; O1-C2-C3-C4 52°; O1-C2-N9-C10 95°; C2 on C3 axial | 1.75 |

O[C@H]([C@H]1CCCS1)[C@]12CC[C@H]1CCO2

| conformer | shape | ΔE (kcal/mol) |
| --- | --- | --- |
| 1 | H15-O1-C2-C3 -53°; O1-C2-C3-C4 -64°; O1-C2-C8-C9 42° | 0.00 |
| 2 | H15-O1-C2-C3 78°; O1-C2-C3-C4 56°; O1-C2-C8-C9 -60° | 0.91 |
| 3 | H15-O1-C2-C3 -48°; O1-C2-C3-C4 -59°; O1-C2-C8-C9 44° | 1.43 |
| 4 | H15-O1-C2-C3 -51°; O1-C2-C3-C4 -67°; O1-C2-C8-C9 40° | 2.32 |
| 5 | H15-O1-C2-C3 79°; O1-C2-C3-C4 50°; O1-C2-C8-C9 -67°; hydrogen bond O1-H···O14 2.26 Å | 2.36 |

O[C@H]([C@H]1CCCS1)[C@]12CC[C@@H]1CCO2

| conformer | shape | ΔE (kcal/mol) |
| --- | --- | --- |
| 1 | H15-O1-C2-C3 -47°; O1-C2-C3-C4 -61°; O1-C2-C8-C9 31° | 0.00 |
| 2 | H15-O1-C2-C3 -48°; O1-C2-C3-C4 -69°; O1-C2-C8-C9 29° | 0.80 |
| 3 | H15-O1-C2-C3 87°; O1-C2-C3-C4 44°; O1-C2-C8-C9 -90°; hydrogen bond O1-H···O14 2.03 Å | 2.43 |
| 4 | H15-O1-C2-C3 86°; O1-C2-C3-C4 45°; O1-C2-C8-C9 -89°; hydrogen bond O1-H···O14 2.03 Å | 2.80 |

O[C@H]([C@H]1CCCSC1)[C@H](c1ncno1)c1ccns1

| conformer | shape | ΔE (kcal/mol) |
| --- | --- | --- |
| 1 | H20-O1-C2-C3 -165°; O1-C2-C3-C4 -60°; O1-C2-C9-C10 -59°; C2-C9-C10-N11 -5°; C2-C9-C15-C16 68°; C2 on C3 equatorial; hydrogen bond O1-H···N11 2.17 Å | 0.00 |
| 2 | H20-O1-C2-C3 -166°; O1-C2-C3-C4 160°; O1-C2-C9-C10 -55°; C2-C9-C10-N11 -11°; C2-C9-C15-C16 61°; C2 on C3 equatorial; hydrogen bond O1-H···N11 2.14 Å | 1.97 |
| 3 | H20-O1-C2-C3 -167°; O1-C2-C3-C4 -62°; O1-C2-C9-C10 -57°; C2-C9-C10-N11 -6°; C2-C9-C15-C16 65°; hydrogen bond O1-H···N11 2.16 Å | 4.13 |
| 4 | H20-O1-C2-C3 -34°; O1-C2-C3-C4 -57°; O1-C2-C9-C10 -55°; C2-C9-C10-N11 -59°; C2-C9-C15-C16 69° | 4.36 |
| 5 | H20-O1-C2-C3 -158°; O1-C2-C3-C4 62°; O1-C2-C9-C10 -39°; C2-C9-C10-N11 136°; C2-C9-C15-C16 46°; C2 on C3 equatorial | 4.77 |

O[C@H]([C@H]1CCCSC1)[C@@H](c1ncno1)c1ccns1

| conformer | shape | ΔE (kcal/mol) |
| --- | --- | --- |
| 1 | H20-O1-C2-C3 57°; O1-C2-C3-C4 54°; O1-C2-C9-C10 -55°; C2-C9-C10-N11 106°; C2-C9-C15-C16 102°; C2 on C3 axial | 0.00 |
| 2 | H20-O1-C2-C3 -49°; O1-C2-C3-C4 -52°; O1-C2-C9-C10 -68°; C2-C9-C10-N11 -58°; C2-C9-C15-C16 133°; C2 on C3 axial | 0.36 |
| 3 | H20-O1-C2-C3 62°; O1-C2-C3-C4 59°; O1-C2-C9-C10 80°; C2-C9-C10-N11 110°; C2-C9-C15-C16 -136°; C2 on C3 equatorial | 0.95 |
| 4 | H20-O1-C2-C3 -173°; O1-C2-C3-C4 55°; O1-C2-C9-C10 -60°; C2-C9-C10-N11 20°; C2-C9-C15-C16 -62°; hydrogen bond O1-H···N11 2.04 Å | 1.90 |
| 5 | H20-O1-C2-C3 -176°; O1-C2-C3-C4 55°; O1-C2-C9-C10 -60°; C2-C9-C10-N11 25°; C2-C9-C15-C16 -63°; hydrogen bond O1-H···N11 2.02 Å | 1.98 |